**Electron affinities of radicals, computed (gas phase, 298.15 K, ±2 kJ/mol)**

| radical | anion | electron affinity (kJ/mol) |
| --- | --- | --- |
| N#C[C]1CCC(F)C1 | N#C[C-]1CCC(F)C1 | 130.3 |
| N#C[CH]C1CCCC1 | N#C[CH-]C1CCCC1 | 135.6 |
| N#C[C]1CCC(Br)C1 | N#C[C-]1CCC(Br)C1 | 149.7 |
| N#C[CH]C1CCC(S)C1 | N#C[CH-]C1CCC(S)C1 | 158.5 |
| N#CC1CC[C](C(N)=O)C1 | N#CC1CC[C-](C(N)=O)C1 | 159.2 |
| N#C[C]1CCC(C(N)=O)C1 | N#C[C-]1CCC(C(N)=O)C1 | 159.9 |
| N#C[C]1CCC(c2ccc([N+](=O)[O-])cc2)C1 | N#C[C-]1CCC(c2ccc([N+](=O)[O-])cc2)C1 | 165.5 |
| N#Cc1ccc(C2CC[C](C=O)C2)cc1 | N#Cc1ccc(C2CC[C-](C=O)C2)cc1 | 195.4 |
| N#CCC1CCC([S])C1 | N#CCC1CCC([S-])C1 | 243.6 |
| N#Cc1ccc(C2CCC(C[O])C2)cc1 | N#Cc1ccc(C2CCC(C[O-])C2)cc1 | 248.3 |
| N#CC1CCC(C([NH])=O)C1 | N#CC1CCC(C([NH-])=O)C1 | 319.5 |